Reaction energies, calculated (isolated molecules, 298.15 K, from a machine-learned potential, ±0.03 eV)

reaction: ΔH (eV); Gibbs energy of reaction (eV)
- COc1ccc(CBCN)cc1 + chlorine (ClCl) -> COc1ccc(CBCN)cc1Cl + hydrogen chloride (Cl): -1.167; -1.166
- COc1ccc(CBO)cc1 + nitric acid (O[N+](=O)[O-]) -> COc1ccc(CBO)c([N+](=O)[O-])c1 + water (O): -1.294; -1.193